## Enthalpies of isomers of C6H13NO, calculated (gas phase, 298.15 K, machine-learned potential, ±0.18 kcal/mol)

| isomer | relative enthalpy (kcal/mol) |
| --- | --- |
| C[C@@H]1CO[C@@H](CN)C1 | 0.0 |
| C[C@@H]1CO[C@H](CN)C1 | 0.2 |